Bonds broken and formed (computed, isolated molecules, 298.15 K, bond dissociation enthalpies in kJ/mol, machine-learned potential, ±2 kJ/mol)

NC=C(CO)C1CC1 + ClCl → OCC(=CCl)C1CC1 + NCl
Broken: C-N in NC=C(CO)C1CC1 433, Cl-Cl in ClCl 242
Formed: C-Cl in OCC(=CCl)C1CC1 402, N-Cl in NCl 256
ΔH = 675 - 658 = 17 kJ/mol

OCC(=CF)C1CC1 + CCl → CC(=CF)C1CC1 + OCCl
Broken: C-C in OCC(=CF)C1CC1 402, C-Cl in CCl 350
Formed: C-C in CC(=CF)C1CC1 421, C-Cl in OCCl 348
ΔH = 752 - 769 = -17 kJ/mol

CC#CC(=O)C1CC1 + OO → CC#CO + O=C(O)C1CC1
Broken: C-C in CC#CC(=O)C1CC1 487, O-O in OO 210
Formed: C-O in CC#CO 504, C-O in O=C(O)C1CC1 459
ΔH = 697 - 963 = -266 kJ/mol